**Bond strengths (calculated, isolated molecules, 298.15 K, ±0.5 kcal/mol)**

NCC(=O)CCc1ccccc1

bond  radicals formed                                bond dissociation enthalpy (kcal/mol)
C-H   NCC(=O)CCc1cc[c]cc1 + [H] (hydrogen atom)      113.0
C-H   NCC(=O)CCc1c[c]ccc1 + [H] (hydrogen atom)      112.6
C-H   NCC(=O)CCc1[c]cccc1 + [H] (hydrogen atom)      112.5
C-C   [CH2]CC(=O)CN + [c]1ccccc1 (phenyl radical)    103.4
N-H   [NH]CC(=O)CCc1ccccc1 + [H] (hydrogen atom)     100.5
C-H   NCC(=O)[CH]Cc1ccccc1 + [H] (hydrogen atom)     92.3
C-H   NCC(=O)C[CH]c1ccccc1 + [H] (hydrogen atom)     88.9
C-C   NC[C]=O + [CH2]Cc1ccccc1                       84.8
C-N   [NH2] (amino radical) + [CH2]C(=O)CCc1ccccc1   81.1
C-C   [CH2]N + O=[C]CCc1ccccc1                       77.7
C-H   N[CH]C(=O)CCc1ccccc1 + [H] (hydrogen atom)     77.3
C-C   [CH2]C(=O)CN + [CH2]c1ccccc1 (benzyl radical)  72.8

NCC(=O)COC(F)(F)F

bond  radicals formed                               bond dissociation enthalpy (kcal/mol)
C-F   NCC(=O)CO[C](F)F + [F] (fluorine atom)        128.1
C-O   NCC(=O)C[O] + F[C](F)F                        102.7
N-H   [NH]CC(=O)COC(F)(F)F + [H] (hydrogen atom)    100.8
C-H   NCC(=O)[CH]OC(F)(F)F + [H] (hydrogen atom)    90.1
C-O   [CH2]C(=O)CN + [O]C(F)(F)F                    89.8
C-C   NC[C]=O + [CH2]OC(F)(F)F                      81.1
C-N   [NH2] (amino radical) + [CH2]C(=O)COC(F)(F)F  79.6
C-C   [CH2]N + O=[C]COC(F)(F)F                      79.0
C-H   N[CH]C(=O)COC(F)(F)F + [H] (hydrogen atom)    74.1